Effects of one substituent (calculated, gas phase, 298.15 K, ±0.02 eV)

**Bond dissociation enthalpy**

substituent: molecule; product; bond dissociation enthalpy (eV)
dimethylamino: CN(C)c1nc(Br)c[nH]1; CN(C)C1=NC(Br)=C[N]1 + [H]; 3.221
mercapto: Sc1nc(Br)c[nH]1; SC1=NC(Br)=C[N]1 + [H]; 3.670
acetamido: CC(=O)Nc1nc(Br)c[nH]1; CC(=O)NC1=NC(Br)=C[N]1 + [H]; 3.808
cyclopropyl: Brc1c[nH]c(C2CC2)n1; BrC1=C[N]C(C2CC2)=N1 + [H]; 3.809
methyl: Cc1nc(Br)c[nH]1; CC1=NC(Br)=C[N]1 + [H]; 3.918
isopropyl: CC(C)c1nc(Br)c[nH]1; CC(C)C1=NC(Br)=C[N]1 + [H]; 3.927
hydroxymethyl: OCc1nc(Br)c[nH]1; OCC1=NC(Br)=C[N]1 + [H]; 3.953
benzyl: Brc1c[nH]c(Cc2ccccc2)n1; BrC1=C[N]C(Cc2ccccc2)=N1 + [H]; 3.980
H: Brc1c[nH]cn1; BrC1=C[N]C=N1 + [H]; 4.044
trifluoromethyl: FC(F)(F)c1nc(Br)c[nH]1; FC(F)(F)C1=NC(Br)=C[N]1 + [H]; 4.127
formyl: O=Cc1nc(Br)c[nH]1; O=CC1=NC(Br)=C[N]1 + [H]; 4.275
acetyl: CC(=O)c1nc(Br)c[nH]1; CC(=O)C1=NC(Br)=C[N]1 + [H]; 4.311

substituent: molecule; product; bond dissociation enthalpy (eV)
mercapto: CC(=O)CC#CS; [CH2]C(C)=O + [C]#CS; 4.753
fluoro: CC(=O)CC#CF; [CH2]C(C)=O + [C]#CF; 5.062
methyl: CC#CCC(C)=O; [C]#CC + [CH2]C(C)=O; 5.108
methoxymethyl: COCC#CCC(C)=O; [C]#CCOC + [CH2]C(C)=O; 5.114
H: C#CCC(C)=O ((2-oxopropyl)acetylene); [C]#C + [CH2]C(C)=O; 5.125
hydroxymethyl: CC(=O)CC#CCO; [CH2]C(C)=O + [C]#CCO; 5.125
propargyl: C#CCC#CCC(C)=O; [C]#CCC#C + [CH2]C(C)=O; 5.149
chloromethyl: CC(=O)CC#CCCl; [CH2]C(C)=O + [C]#CCCl; 5.166
nitro: CC(=O)CC#C[N+](=O)[O-]; [CH2]C(C)=O + [C]#C[N+](=O)[O-]; 5.275

**Hydrolysis of the C(=O)-N bond with O**

substituent: molecule; product; reaction enthalpy (eV)
chloro: NC(C(=O)NCCl)c1cccs1; NC(C(=O)O)c1cccs1 + NCCl; 0.223
phenoxy: NC(C(=O)NCOc1ccccc1)c1cccs1; NC(C(=O)O)c1cccs1 + NCOc1ccccc1; 0.330
dimethylamino: CN(C)CNC(=O)C(N)c1cccs1; CN(C)CN + NC(C(=O)O)c1cccs1; 0.422
H: CNC(=O)C(N)c1cccs1; CN + NC(C(=O)O)c1cccs1; 0.438
isopropenyl: C=C(C)CNC(=O)C(N)c1cccs1; C=C(C)CN + NC(C(=O)O)c1cccs1; 0.462
tert-butyl: CC(C)(C)CNC(=O)C(N)c1cccs1; CC(C)(C)CN + NC(C(=O)O)c1cccs1; 0.517